## Reaction thermochemistry, calculated (isolated molecules, 298.15 K, machine-learned potential, ±0.03 eV)

reaction,ΔH (eV)
Clc1csc(-c2ccccc2)n1 + nitric acid (O[N+](=O)[O-]) → O=[N+]([O-])c1ccccc1-c1nc(Cl)cs1 + water (O),-1.000
Clc1csc(-c2ccccc2)n1 + chlorine (ClCl) → Clc1nc(-c2ccccc2)sc1Cl + hydrogen chloride (Cl),-1.034
Clc1csc(-c2ccccc2)n1 + nitric acid (O[N+](=O)[O-]) → O=[N+]([O-])c1sc(-c2ccccc2)nc1Cl + water (O),-0.917
Clc1csc(-c2ccccc2)n1 + chlorine (ClCl) → Clc1csc(-c2ccccc2Cl)n1 + hydrogen chloride (Cl),-1.166